# Proton affinities, computed (gas phase, 298.15 K, ±0.5 kcal/mol)

## O=C(O)N(O)Oc1ccccc1

ion formed: atom | proton affinity (kcal/mol)
- OC(=[OH+])N(O)Oc1ccccc1: O | 196.2
- O=C(O)N(O)[OH+]c1ccccc1: O | 184.0
- O=C([OH2+])N(O)Oc1ccccc1: O | 168.8

## NCn1ccnn1

- NCn1cc[nH+]n1: N | 222.7
- NCn1ccn[nH+]1: N | 213.3
- [NH3+]Cn1ccnn1: N | 205.2